Bond dissociation enthalpies, computed (gas phase, 298.15 K, some bonds left out, from a machine-learned potential, ±0.6 kcal/mol):

**CC(=O)OCN(C)C(=O)CS(C)(=O)=O**

bond	radicals formed	bond dissociation enthalpy (kcal/mol)
C-S	[CH2]C(=O)N(C)COC(C)=O + C[S](=O)=O	69.9
C-S	CC(=O)OCN(C)C(=O)C[S](=O)=O + methyl radical, [CH3]	74.6
C-O	CC([O])=O + [CH2]N(C)C(=O)CS(C)(=O)=O	84.8
C-C	CC(=O)OCN(C)[C]=O + [CH2]S(C)(=O)=O	90.3
C-N	CC(=O)OC[N]C(=O)CS(C)(=O)=O + methyl radical, [CH3]	92.8
C-N	[CH2]OC(C)=O + C[N]C(=O)CS(C)(=O)=O	93.4
C-H	[CH2]N(COC(C)=O)C(=O)CS(C)(=O)=O + hydrogen atom, [H]	94.8
C-C	methyl radical, [CH3] + CN(CO[C]=O)C(=O)CS(C)(=O)=O	95.2
C-N	C[N]COC(C)=O + CS(=O)(=O)C[C]=O	96.8
C-H	CC(=O)O[CH]N(C)C(=O)CS(C)(=O)=O + hydrogen atom, [H]	98.1
C-O	acetyl radical, C[C]=O + CN(C[O])C(=O)CS(C)(=O)=O	100.1
C-H	[CH2]C(=O)OCN(C)C(=O)CS(C)(=O)=O + hydrogen atom, [H]	101.0
C-H	CC(=O)OCN(C)C(=O)[CH]S(C)(=O)=O + hydrogen atom, [H]	101.7
C-H	[CH2]S(=O)(=O)CC(=O)N(C)COC(C)=O + hydrogen atom, [H]	105.4

**CC(=O)OCN(C)C(=O)C[N+](=O)[O-]**

bond	radicals formed	bond dissociation enthalpy (kcal/mol)
C-N	[CH2]C(=O)N(C)COC(C)=O + O=[N+][O-]	55.5
C-C	CC(=O)OCN(C)[C]=O + [CH2][N+](=O)[O-]	84.0
C-O	CC([O])=O + [CH2]N(C)C(=O)C[N+](=O)[O-]	85.6
C-N	CC(=O)OC[N]C(=O)C[N+](=O)[O-] + methyl radical, [CH3]	93.7
C-N	[CH2]OC(C)=O + C[N]C(=O)C[N+](=O)[O-]	94.0
C-N	C[N]COC(C)=O + O=[C]C[N+](=O)[O-]	94.7
C-H	[CH2]N(COC(C)=O)C(=O)C[N+](=O)[O-] + hydrogen atom, [H]	95.1
C-H	CC(=O)O[CH]N(C)C(=O)C[N+](=O)[O-] + hydrogen atom, [H]	97.8
C-H	[CH2]C(=O)OCN(C)C(=O)C[N+](=O)[O-] + hydrogen atom, [H]	98.7
C-H	CC(=O)OCN(C)C(=O)[CH][N+](=O)[O-] + hydrogen atom, [H]	99.9
C-O	acetyl radical, C[C]=O + CN(C[O])C(=O)C[N+](=O)[O-]	101.7

**CC(=O)OCN(C)C(C)=O**

bond	radicals formed	bond dissociation enthalpy (kcal/mol)
C-O	CC([O])=O + [CH2]N(C)C(C)=O	82.8
C-C	CC(=O)OCN(C)[C]=O + methyl radical, [CH3]	87.1
C-N	CC(=O)[N]COC(C)=O + methyl radical, [CH3]	90.4
C-N	C[N]COC(C)=O + acetyl radical, C[C]=O	91.2
C-N	[CH2]OC(C)=O + C[N]C(C)=O	91.5
C-C	methyl radical, [CH3] + CC(=O)N(C)CO[C]=O	94.0
C-H	[CH2]N(COC(C)=O)C(C)=O + hydrogen atom, [H]	94.6
C-H	CC(=O)O[CH]N(C)C(C)=O + hydrogen atom, [H]	96.1
C-H	[CH2]C(=O)OCN(C)C(C)=O + hydrogen atom, [H]	98.5
C-O	acetyl radical, C[C]=O + CC(=O)N(C)C[O]	98.9
C-H	[CH2]C(=O)N(C)COC(C)=O + hydrogen atom, [H]	99.1